## Tautomers (computed, gas phase, 298.15 K, ±0.6 kcal/mol)

tautomer A: tautomer B | ΔH (A to B) (kcal/mol) | ΔG (A to B) (kcal/mol)
- C=C(C(=N)O)C1CO1: C=C(C(N)=O)C1CO1 | -11.3 | -11.4
- N=C(O)c1cc(C(F)(F)F)co1: NC(=O)c1cc(C(F)(F)F)co1 | -11.7 | -12.4
- NC(O)=COC(=O)c1cccc(Br)c1: NC(=O)COC(=O)c1cccc(Br)c1 | -24.0 | -23.3
- N=C(O)COC(=O)c1cccc(Br)c1: NC(=O)COC(=O)c1cccc(Br)c1 | -11.4 | -11.0
- CCCN=C(O)OCN: CCCNC(=O)OCN | -19.0 | -20.0
- OCc1nc2cc(Cl)ccc2[nH]1: OCc1nc2ccc(Cl)cc2[nH]1 | 0.0 | 0.3
- C=C(O)Nc1cccc(C=CCN(C)C)c1: CC(=O)Nc1cccc(C=CCN(C)C)c1 | -24.1 | -24.7
- CC(O)=Nc1cccc(C=CCN(C)C)c1: CC(=O)Nc1cccc(C=CCN(C)C)c1 | -10.5 | -11.1
- C=C(O)OC=CCOO: CC(=O)OC=CCOO | -26.7 | -25.5
- C=C(O)Nc1cccc(C(O)=CS(C)(=O)=O)c1: CC(=O)Nc1cccc(C(=O)CS(C)(=O)=O)c1 | -28.2 | -29.2
- CC(=O)Nc1cccc(C(O)=CS(C)(=O)=O)c1: CC(=O)Nc1cccc(C(=O)CS(C)(=O)=O)c1 | -3.6 | -3.9
- CC(O)=Nc1cccc(C(O)=CS(C)(=O)=O)c1: CC(=O)Nc1cccc(C(=O)CS(C)(=O)=O)c1 | -14.0 | -14.7
- C=C(O)Nc1cccc(C(=O)CS(C)(=O)=O)c1: CC(=O)Nc1cccc(C(=O)CS(C)(=O)=O)c1 | -23.6 | -24.3